## Conformers (calculated, isolated molecules, atoms numbered as in the SMILES, hydrogens last, from a machine-learned potential, ±0.1 kcal/mol)

### CCc1cccc2ccc(OC)cc12

conformer: shape, ΔE (kcal/mol)
- 1: C1-C2-C3-C4 101°; C9-C10-O11-C12 180°, 0.00
- 2: C1-C2-C3-C4 1°; C9-C10-O11-C12 -180°, 0.43
- 3: C1-C2-C3-C4 -100°; C9-C10-O11-C12 -1°, 1.66

### CN(C)c1ccc2cccc(CN)c2c1

- 1: C1-N2-C4-C5 -25°; C10-C11-C12-N13 -105°; C11-C12-N13-H29 -54°, 0.00
- 2: C1-N2-C4-C5 -174°; C10-C11-C12-N13 -113°; C11-C12-N13-H29 56°, 0.16
- 3: C1-N2-C4-C5 26°; C10-C11-C12-N13 1°; C11-C12-N13-H29 59°, 0.57
- 4: C1-N2-C4-C5 -52°; C10-C11-C12-N13 6°; C11-C12-N13-H29 69°, 0.76
- 5: C1-N2-C4-C5 -168°; C10-C11-C12-N13 101°; C11-C12-N13-H29 170°, 1.33